Isomers (computed, isolated molecules, 298.15 K, ±0.013 eV)

**C11H13FN2O**

| isomer | relative enthalpy (eV) |
| --- | --- |
| CN(/C=C/C(N)=O)Cc1ccc(F)cc1 | 0.000 |
| CN(/C=C\C(N)=O)Cc1ccc(F)cc1 | 0.186 |

**C17H18Cl2N4S**

| isomer | relative enthalpy (eV) |
| --- | --- |
| Cl[C@H]1CN[C@]2(Cl)NS[C@H]([C@@H](Cc3ccncc3)c3ccccn3)[C@@H]12 | 0.583 |
| Cl[C@H]1CN[C@]2(Cl)NS[C@@H]([C@H](Cc3ccncc3)c3ccccn3)[C@H]12 | 0.000 |
| Cl[C@H]1CN[C@@]2(Cl)NS[C@H]([C@H](Cc3ccncc3)c3ccccn3)[C@@H]12 | 0.164 |
| Cl[C@H]1CN[C@]2(Cl)NS[C@@H]([C@@H](Cc3ccncc3)c3ccccn3)[C@@H]12 | 0.848 |